Tautomeric equilibria, calculated (isolated molecules, 298.15 K, from a machine-learned potential, ±0.3 kcal/mol)

tautomer A: tautomer B, ΔH (A to B) (kcal/mol), ΔG (A to B) (kcal/mol)
- CN(CCN)C(=O)CF: CN(CCN)C(O)=CF, 25.0, 26.2
- Brc1cnc[nH]1: Brc1c[nH]cn1, -1.4, -1.3
- Sc1cccs1: S=C1CC=CS1, 10.0, 10.2